# Bond strengths, computed (isolated molecules, 298.15 K, ±0.02 eV)

## CC=CC(=O)COC(C)=O

| bond | radicals formed | bond dissociation enthalpy (eV) |
| --- | --- | --- |
| C-C | [CH3] + [CH]=CC(=O)COC(C)=O | 4.432 |
| C-C | [CH]=CC + CC(=O)OC[C]=O | 4.235 |
| C-C | CC=C[C]=O + [CH2]OC(C)=O | 3.509 |
| C-O | [CH2]C(=O)C=CC + CC([O])=O | 3.519 |
| C-O | CC=CC(=O)C[O] + C[C]=O | 4.305 |
| C-C | CC=CC(=O)CO[C]=O + [CH3] | 4.162 |
| C-H | [CH2]C=CC(=O)COC(C)=O + [H] | 3.708 |
| C-H | C[C]=CC(=O)COC(C)=O + [H] | 4.647 |
| C-H | CC=[C]C(=O)COC(C)=O + [H] | 4.752 |
| C-H | CC=CC(=O)[CH]OC(C)=O + [H] | 3.885 |
| C-H | [CH2]C(=O)OCC(=O)C=CC + [H] | 4.286 |

## CC(C)(C)c1ccc(C(N)=O)s1

| bond | radicals formed | bond dissociation enthalpy (eV) |
| --- | --- | --- |
| C-C | [CH3] + C[C](C)c1ccc(C(N)=O)s1 | 3.111 |
| C-C | C[C](C)C + NC(=O)c1cc[c]s1 | 4.560 |
| C-C | CC(C)(C)c1cc[c]s1 + N[C]=O | 4.586 |
| C-N | CC(C)(C)c1ccc([C]=O)s1 + [NH2] | 4.185 |
| C-H | [CH2]C(C)(C)c1ccc(C(N)=O)s1 + [H] | 4.449 |
| C-H | CC(C)(C)c1[c]cc(C(N)=O)s1 + [H] | 4.976 |
| C-H | CC(C)(C)c1c[c]c(C(N)=O)s1 + [H] | 4.947 |
| N-H | CC(C)(C)c1ccc(C([NH])=O)s1 + [H] | 4.772 |

## NC(=O)C1CC(C(=O)O)C(=O)O1

| bond | radicals formed | bond dissociation enthalpy (eV) |
| --- | --- | --- |
| C-N | [NH2] + O=[C]C1CC(C(=O)O)C(=O)O1 | 4.459 |
| C-C | N[C]=O + O=C(O)C1C[CH]OC1=O | 3.737 |
| C-C | NC(=O)C1C[CH]C(=O)O1 + O=[C]O | 3.648 |
| C-O | NC(=O)C1CC([C]=O)C(=O)O1 + [OH] | 4.807 |
| N-H | [NH]C(=O)C1CC(C(=O)O)C(=O)O1 + [H] | 4.973 |
| C-H | NC(=O)[C]1CC(C(=O)O)C(=O)O1 + [H] | 3.961 |
| C-H | NC(=O)C1[CH]C(C(=O)O)C(=O)O1 + [H] | 4.360 |
| C-H | NC(=O)C1C[C](C(=O)O)C(=O)O1 + [H] | 3.890 |
| O-H | NC(=O)C1CC(C([O])=O)C(=O)O1 + [H] | 4.841 |